Enthalpies of homolysis, calculated (gas phase, 298.15 K, machine-learned potential, ±2 kJ/mol)

CC(C)(C)C1COC(c2ccccc2)C1:

{"bond": "C-C", "radicals_formed": "methyl radical, [CH3] + C[C](C)C1COC(c2ccccc2)C1", "enthalpy_of_homolysis_kj_per_mol": 360.9}
{"bond": "C-C", "radicals_formed": "tert-butyl radical, C[C](C)C + [CH]1COC(c2ccccc2)C1", "enthalpy_of_homolysis_kj_per_mol": 349.9}
{"bond": "C-C", "radicals_formed": "CC(C)(C)C1C[CH]OC1 + phenyl radical, [c]1ccccc1", "enthalpy_of_homolysis_kj_per_mol": 411.5}
{"bond": "C-H", "radicals_formed": "[CH2]C(C)(C)C1COC(c2ccccc2)C1 + hydrogen atom, [H]", "enthalpy_of_homolysis_kj_per_mol": 425.7}
{"bond": "C-H", "radicals_formed": "CC(C)(C)[C]1COC(c2ccccc2)C1 + hydrogen atom, [H]", "enthalpy_of_homolysis_kj_per_mol": 400.6}
{"bond": "C-H", "radicals_formed": "CC(C)(C)C1[CH]OC(c2ccccc2)C1 + hydrogen atom, [H]", "enthalpy_of_homolysis_kj_per_mol": 388.2}
{"bond": "C-H", "radicals_formed": "CC(C)(C)C1CO[C](c2ccccc2)C1 + hydrogen atom, [H]", "enthalpy_of_homolysis_kj_per_mol": 336.7}
{"bond": "C-H", "radicals_formed": "CC(C)(C)C1COC(c2[c]cccc2)C1 + hydrogen atom, [H]", "enthalpy_of_homolysis_kj_per_mol": 468.7}
{"bond": "C-H", "radicals_formed": "CC(C)(C)C1COC(c2c[c]ccc2)C1 + hydrogen atom, [H]", "enthalpy_of_homolysis_kj_per_mol": 470.0}
{"bond": "C-H", "radicals_formed": "CC(C)(C)C1COC(c2cc[c]cc2)C1 + hydrogen atom, [H]", "enthalpy_of_homolysis_kj_per_mol": 472.4}
{"bond": "C-H", "radicals_formed": "CC(C)(C)C1[CH]C(c2ccccc2)OC1 + hydrogen atom, [H]", "enthalpy_of_homolysis_kj_per_mol": 410.2}

CC(=O)Cc1ccn[nH]1:

{"bond": "C-C", "radicals_formed": "methyl radical, [CH3] + O=[C]Cc1ccn[nH]1", "enthalpy_of_homolysis_kj_per_mol": 360.9}
{"bond": "C-C", "radicals_formed": "acetyl radical, C[C]=O + [CH2]c1ccn[nH]1", "enthalpy_of_homolysis_kj_per_mol": 301.5}
{"bond": "C-C", "radicals_formed": "[CH2]C(C)=O + [c]1ccn[nH]1", "enthalpy_of_homolysis_kj_per_mol": 442.4}
{"bond": "C-H", "radicals_formed": "[CH2]C(=O)Cc1ccn[nH]1 + hydrogen atom, [H]", "enthalpy_of_homolysis_kj_per_mol": 403.4}
{"bond": "C-H", "radicals_formed": "CC(=O)[CH]c1ccn[nH]1 + hydrogen atom, [H]", "enthalpy_of_homolysis_kj_per_mol": 330.9}
{"bond": "C-H", "radicals_formed": "CC(=O)Cc1[c]cn[nH]1 + hydrogen atom, [H]", "enthalpy_of_homolysis_kj_per_mol": 502.9}
{"bond": "C-H", "radicals_formed": "CC(=O)Cc1c[c]n[nH]1 + hydrogen atom, [H]", "enthalpy_of_homolysis_kj_per_mol": 490.2}
{"bond": "N-H", "radicals_formed": "CC(=O)CC1=CC=N[N]1 + hydrogen atom, [H]", "enthalpy_of_homolysis_kj_per_mol": 446.3}

COc1c[nH]c2cc(C(=O)O)ccc12:

{"bond": "C-O", "radicals_formed": "methyl radical, [CH3] + [O]c1c[nH]c2cc(C(=O)O)ccc12", "enthalpy_of_homolysis_kj_per_mol": 230.4}
{"bond": "C-O", "radicals_formed": "methoxy radical, C[O] + O=C(O)c1ccc2[c]c[nH]c2c1", "enthalpy_of_homolysis_kj_per_mol": 438.4}
{"bond": "C-C", "radicals_formed": "COc1c[nH]c2c[c]ccc12 + O=[C]O", "enthalpy_of_homolysis_kj_per_mol": 453.1}
{"bond": "C-O", "radicals_formed": "COc1c[nH]c2cc([C]=O)ccc12 + hydroxyl radical, [OH]", "enthalpy_of_homolysis_kj_per_mol": 456.3}
{"bond": "C-H", "radicals_formed": "[CH2]Oc1c[nH]c2cc(C(=O)O)ccc12 + hydrogen atom, [H]", "enthalpy_of_homolysis_kj_per_mol": 409.3}
{"bond": "C-H", "radicals_formed": "COc1[c][nH]c2cc(C(=O)O)ccc12 + hydrogen atom, [H]", "enthalpy_of_homolysis_kj_per_mol": 482.4}
{"bond": "N-H", "radicals_formed": "COC1=C[N]c2cc(C(=O)O)ccc21 + hydrogen atom, [H]", "enthalpy_of_homolysis_kj_per_mol": 356.0}
{"bond": "C-H", "radicals_formed": "COc1c[nH]c2[c]c(C(=O)O)ccc12 + hydrogen atom, [H]", "enthalpy_of_homolysis_kj_per_mol": 480.4}
{"bond": "O-H", "radicals_formed": "COc1c[nH]c2cc(C([O])=O)ccc12 + hydrogen atom, [H]", "enthalpy_of_homolysis_kj_per_mol": 455.5}
{"bond": "C-H", "radicals_formed": "COc1c[nH]c2cc(C(=O)O)[c]cc12 + hydrogen atom, [H]", "enthalpy_of_homolysis_kj_per_mol": 478.2}
{"bond": "C-H", "radicals_formed": "COc1c[nH]c2cc(C(=O)O)c[c]c12 + hydrogen atom, [H]", "enthalpy_of_homolysis_kj_per_mol": 478.0}

C#CCCCCCC(F)(F)F:

{"bond": "C-C", "radicals_formed": "[C]#C + [CH2]CCCCC(F)(F)F", "enthalpy_of_homolysis_kj_per_mol": 524.3}
{"bond": "C-C", "radicals_formed": "C#C[CH2] + [CH2]CCCC(F)(F)F", "enthalpy_of_homolysis_kj_per_mol": 329.0}
{"bond": "C-C", "radicals_formed": "C#CC[CH2] + [CH2]CCC(F)(F)F", "enthalpy_of_homolysis_kj_per_mol": 378.4}
{"bond": "C-C", "radicals_formed": "C#CCC[CH2] + [CH2]CC(F)(F)F", "enthalpy_of_homolysis_kj_per_mol": 377.8}
{"bond": "C-C", "radicals_formed": "C#CCCC[CH2] + [CH2]C(F)(F)F", "enthalpy_of_homolysis_kj_per_mol": 389.7}
{"bond": "C-C", "radicals_formed": "C#CCCCC[CH2] + F[C](F)F", "enthalpy_of_homolysis_kj_per_mol": 426.4}
{"bond": "C-F", "radicals_formed": "C#CCCCCC[C](F)F + fluorine atom, [F]", "enthalpy_of_homolysis_kj_per_mol": 535.1}
{"bond": "C-H", "radicals_formed": "[C]#CCCCCCC(F)(F)F + hydrogen atom, [H]", "enthalpy_of_homolysis_kj_per_mol": 557.6}
{"bond": "C-H", "radicals_formed": "C#C[CH]CCCCC(F)(F)F + hydrogen atom, [H]", "enthalpy_of_homolysis_kj_per_mol": 372.2}
{"bond": "C-H", "radicals_formed": "C#CC[CH]CCCC(F)(F)F + hydrogen atom, [H]", "enthalpy_of_homolysis_kj_per_mol": 419.3}
{"bond": "C-H", "radicals_formed": "C#CCC[CH]CCC(F)(F)F + hydrogen atom, [H]", "enthalpy_of_homolysis_kj_per_mol": 417.5}
{"bond": "C-H", "radicals_formed": "C#CCCC[CH]CC(F)(F)F + hydrogen atom, [H]", "enthalpy_of_homolysis_kj_per_mol": 418.0}
{"bond": "C-H", "radicals_formed": "C#CCCCC[CH]C(F)(F)F + hydrogen atom, [H]", "enthalpy_of_homolysis_kj_per_mol": 428.4}